Calculated enthalpies of homolysis (isolated molecules, 298.15 K, ±2 kJ/mol)

CC#CC=CC#N:

bond: radicals formed; enthalpy of homolysis (kJ/mol)
C-C: [CH3] + [C]#CC=CC#N; 534.4
C-C: [C]#CC + [CH]=CC#N; 588.0
C-C: [CH]=CC#CC + [C]#N; 561.2
C-H: [CH2]C#CC=CC#N + [H]; 365.6
C-H: CC#C[C]=CC#N + [H]; 428.6
C-H: CC#CC=[C]C#N + [H]; 455.1

O=S(=O)(NCF)c1cccc(Br)c1:

N-S: O=[S](=O)c1cccc(Br)c1 + [NH]CF; 310.4
C-N: [NH]S(=O)(=O)c1cccc(Br)c1 + [CH2]F; 399.2
C-F: [CH2]NS(=O)(=O)c1cccc(Br)c1 + [F]; 467.3
C-S: O=[S](=O)NCF + Brc1c[c]ccc1; 355.2
C-Br: O=S(=O)(NCF)c1c[c]ccc1 + [Br]; 341.5
N-H: O=S(=O)([N]CF)c1cccc(Br)c1 + [H]; 441.2
C-H: O=S(=O)(N[CH]F)c1cccc(Br)c1 + [H]; 418.7
C-H: O=S(=O)(NCF)c1[c]ccc(Br)c1 + [H]; 482.6
C-H: O=S(=O)(NCF)c1c[c]cc(Br)c1 + [H]; 474.4
C-H: O=S(=O)(NCF)c1cc[c]c(Br)c1 + [H]; 478.6
C-H: O=S(=O)(NCF)c1[c]c(Br)ccc1 + [H]; 483.6

COC(=O)NCCO:

C-O: [CH3] + [O]C(=O)NCCO; 367.6
C-O: C[O] + O=[C]NCCO; 418.4
C-N: CO[C]=O + [NH]CCO; 425.1
C-N: COC([NH])=O + [CH2]CO; 410.2
C-C: [CH2]NC(=O)OC + [CH2]O; 344.4
C-O: [CH2]CNC(=O)OC + [OH]; 403.4
C-H: [CH2]OC(=O)NCCO + [H]; 416.7
N-H: COC(=O)[N]CCO + [H]; 449.7
C-H: COC(=O)N[CH]CO + [H]; 392.0
C-H: COC(=O)NC[CH]O + [H]; 388.6
O-H: COC(=O)NCC[O] + [H]; 442.8

CC1CCCC(N(C)C)N1:

C-C: [CH3] + CN(C)C1CCC[CH]N1; 349.6
C-N: CC1CCC[CH]N1 + C[N]C; 312.0
C-N: C[N]C1CCCC(C)N1 + [CH3]; 329.8
C-H: [CH2]C1CCCC(N(C)C)N1 + [H]; 431.0
C-H: C[C]1CCCC(N(C)C)N1 + [H]; 381.0
C-H: CC1[CH]CCC(N(C)C)N1 + [H]; 421.6
C-H: CC1C[CH]CC(N(C)C)N1 + [H]; 413.9
C-H: CC1CC[CH]C(N(C)C)N1 + [H]; 420.9
C-H: CC1CCC[C](N(C)C)N1 + [H]; 381.3
C-H: [CH2]N(C)C1CCCC(C)N1 + [H]; 383.3
N-H: CC1CCCC(N(C)C)[N]1 + [H]; 397.6

C=C(C)c1cccnc1:

C-C: C=[C]c1cccnc1 + [CH3]; 391.8
C-C: C=[C]C + [c]1cccnc1; 473.0
C-H: [CH]=C(C)c1cccnc1 + [H]; 466.9
C-H: [CH2]C(=C)c1cccnc1 + [H]; 369.4
C-H: C=C(C)c1[c]ccnc1 + [H]; 464.9
C-H: C=C(C)c1c[c]cnc1 + [H]; 472.5
C-H: C=C(C)c1cc[c]nc1 + [H]; 450.3
C-H: C=C(C)c1[c]nccc1 + [H]; 441.7